Distorted molecules: computed positions (Å) and forces (eV/Å, ±0.009); atoms in the order of the SMILES, hydrogens last

## F/C=C/C=C/CF

Energy above the relaxed shape: 0.27 eV

atom x y z Fx Fy Fz
F1 1.39 -1.84 -3.03 0.00 -0.03 -0.02
C2 1.07 -0.81 -2.23 0.00 0.02 0.03
C3 0.45 -1.00 -1.07 0.02 0.01 -0.04
C4 0.11 0.10 -0.20 -0.04 0.00 0.07
C5 -0.51 -0.05 0.98 -0.10 -0.41 0.12
C6 -0.87 1.07 1.89 -1.19 -3.70 1.66
F7 -0.52 2.19 1.40 1.53 4.85 -2.14
H8 1.38 0.14 -2.63 -0.01 0.00 0.00
H9 0.20 -2.01 -0.77 0.00 0.01 0.01
H10 0.37 1.10 -0.52 0.02 0.03 -0.02
H11 -0.78 -1.04 1.32 0.02 -0.03 -0.05
H12 -0.38 0.96 2.85 -0.08 -0.37 0.22
H13 -1.95 1.10 2.06 -0.18 -0.37 0.17

## O=C(O)C1C=CCC=C1

Energy above the relaxed shape: 2.64 eV

atom x y z Fx Fy Fz
O1 1.76 -1.99 0.92 -0.83 2.32 0.54
C2 0.61 -1.77 0.60 1.36 -6.38 -2.19
O3 0.00 -3.02 0.05 2.31 0.21 0.73
C4 -0.32 -0.64 0.54 -0.31 -1.43 3.30
C5 0.47 0.46 1.32 -5.98 2.77 -10.79
C6 0.35 1.68 0.69 2.68 -2.04 1.39
C7 -0.07 1.96 -0.69 0.59 -3.05 -1.00
C8 -0.72 0.83 -1.42 -0.15 -3.08 -0.67
C9 -0.84 -0.41 -0.84 0.55 2.12 -1.49
H10 0.82 -3.69 0.10 -2.62 2.27 -0.07
H11 -1.20 -1.17 1.13 1.35 1.48 -0.63
H12 0.75 0.38 2.20 2.69 -1.16 7.72
H13 0.95 2.42 1.18 -0.13 0.93 0.19
H14 0.65 2.30 -1.40 0.99 0.74 0.26
H15 -0.80 2.62 -0.61 -2.83 3.65 0.08
H16 -0.98 0.89 -2.54 0.28 0.36 2.10
H17 -1.21 -1.26 -1.42 0.07 0.28 0.53

## C=C(O)CCC(C)=O

Energy above the relaxed shape: 1.15 eV

atom x y z Fx Fy Fz
C1 0.82 -2.88 -0.64 -2.13 1.69 1.27
C2 0.22 -1.88 0.01 1.45 1.22 0.21
O3 -1.07 -1.93 0.33 -1.68 1.63 1.15
C4 0.95 -0.59 0.48 -0.23 -0.83 0.46
C5 0.59 0.73 -0.22 -5.21 -5.03 1.19
C6 -0.78 1.23 0.34 3.53 3.50 -3.94
C7 -1.07 2.61 -0.23 -3.12 1.29 2.46
O8 -1.50 0.75 1.12 -1.80 -2.41 2.36
H9 0.22 -3.70 -0.91 -0.31 -1.16 -0.48
H10 1.80 -2.73 -0.90 2.42 -0.17 -0.74
H11 -1.33 -1.06 0.79 0.40 -1.82 -0.81
H12 1.97 -0.73 0.26 1.44 -0.51 -0.12
H13 0.89 -0.52 1.60 -0.21 0.11 -0.94
H14 1.29 1.43 -0.12 3.00 3.16 0.41
H15 0.42 0.45 -1.25 0.03 0.46 -0.48
H16 -1.21 2.67 -1.30 0.09 -0.23 -0.25
H17 -2.06 2.97 0.34 1.90 -0.72 -1.57
H18 -0.34 3.34 0.10 0.43 -0.18 -0.19

## C/N=C(/CCO)N(C)C

Energy above the relaxed shape: 0.32 eV

atom x y z Fx Fy Fz
C1 0.96 -1.89 1.08 1.05 -1.01 -0.50
N2 0.44 -0.57 1.19 -0.12 -0.65 1.11
C3 0.14 0.09 0.16 0.32 0.47 -1.00
C4 -0.23 1.52 0.39 -1.40 0.89 -1.67
C5 -0.14 1.98 1.82 -2.01 0.44 -0.23
O6 -1.06 1.24 2.63 0.62 -0.11 0.07
N7 0.20 -0.43 -1.16 0.18 1.06 1.05
C8 -0.66 -1.52 -1.41 -0.54 -1.64 0.49
C9 0.20 0.51 -2.23 -0.51 -1.01 -1.84
H10 0.24 -2.69 1.24 -0.24 0.21 0.13
H11 1.73 -1.99 1.83 0.06 -0.10 0.24
H12 1.45 -2.11 0.10 -0.29 0.27 0.31
H13 -1.29 1.65 -0.03 1.31 0.02 0.67
H14 0.40 2.19 -0.23 -0.19 -0.29 0.15
H15 0.87 1.92 2.13 1.01 -0.18 0.65
H16 -0.47 3.05 1.88 0.30 -0.82 -0.05
H17 -0.73 0.33 2.59 -0.10 0.57 -0.06
H18 -1.66 -1.21 -1.75 -0.14 0.15 0.01
H19 -0.79 -2.16 -0.51 0.02 0.50 -0.73
H20 -0.23 -2.15 -2.19 -0.03 -0.12 -0.13
H21 0.46 -0.04 -3.19 -0.42 0.51 0.97
H22 0.93 1.24 -2.12 1.29 1.11 0.33
H23 -0.75 1.04 -2.39 -0.19 -0.23 0.02

## C=C[C@@H](S/C=C/CO)B(O)O

Energy above the relaxed shape: 1.28 eV

atom x y z Fx Fy Fz
C1 0.32 1.94 -1.62 0.93 -2.23 6.31
C2 1.09 0.90 -1.16 -1.28 2.33 -0.39
C3 1.37 0.60 0.25 2.05 -2.00 -1.31
S4 0.79 -1.07 0.71 -0.72 0.26 -0.22
C5 -0.96 -0.77 0.62 -0.27 -1.14 0.20
C6 -1.84 -1.74 0.24 0.77 1.73 0.97
C7 -3.32 -1.50 0.37 3.24 4.94 -2.77
O8 -3.94 -1.58 -0.86 -2.03 -1.83 -0.23
B9 2.93 0.64 0.64 1.09 0.23 0.47
O10 3.78 1.37 -0.17 2.08 -0.44 1.71
O11 3.44 0.02 1.79 -1.70 0.00 -0.84
H12 0.10 2.04 -2.58 -0.80 0.76 -4.07
H13 -0.26 2.47 -0.82 0.60 -0.08 -1.20
H14 1.61 0.29 -1.83 0.72 -0.98 -1.36
H15 0.88 1.28 0.83 -1.52 2.00 2.09
H16 -1.26 0.18 1.07 -0.13 -0.32 -0.31
H17 -1.43 -2.65 -0.17 -0.30 -0.23 -0.07
H18 -3.53 -0.49 0.78 0.59 -0.59 0.04
H19 -3.81 -2.12 0.93 -2.58 -4.15 3.62
H20 -3.55 -1.04 -1.50 1.13 1.35 -1.22
H21 4.74 1.40 0.21 -2.86 -0.20 -1.06
H22 2.71 -0.49 2.21 1.00 0.59 -0.36

## CC(C)CC(=O)NCOc1ccccc1

Energy above the relaxed shape: 0.49 eV

atom x y z Fx Fy Fz
C1 0.88 -1.75 0.24 0.25 -0.24 2.13
C2 2.23 -1.22 -0.23 -0.41 0.68 0.21
C3 3.20 -2.32 -0.47 1.59 0.38 1.23
C4 2.05 -0.40 -1.50 1.16 0.79 0.14
C5 1.22 0.86 -1.27 -0.12 -2.63 -1.98
O6 1.63 1.74 -0.61 1.03 2.70 2.12
N7 0.02 0.88 -1.91 -0.40 -0.79 -1.02
C8 -0.91 1.95 -1.78 0.44 -0.44 3.09
O9 -2.11 1.48 -1.17 -0.54 0.14 -0.47
C10 -2.16 1.17 0.17 1.64 0.78 -0.10
C11 -1.09 1.46 1.04 -1.96 -1.17 1.25
C12 -1.28 1.09 2.42 -0.62 0.67 -2.99
C13 -2.46 0.54 2.84 -0.25 -0.70 0.54
C14 -3.50 0.24 1.94 0.81 0.53 -0.58
C15 -3.33 0.58 0.59 -0.15 -0.26 1.27
H16 1.01 -2.34 1.21 -0.18 0.75 -1.28
H17 0.46 -2.42 -0.48 -0.30 -0.46 -0.56
H18 0.16 -0.96 0.46 0.21 -0.18 -0.12
H19 2.63 -0.54 0.53 -0.15 -0.12 -0.12
H20 2.87 -2.97 -1.21 -0.59 -1.10 -1.29
H21 4.20 -1.95 -0.76 -0.45 -0.02 0.05
H22 3.37 -2.91 0.44 -0.12 0.09 -0.08
H23 1.63 -0.98 -2.29 -0.46 -0.70 -0.60
H24 3.06 -0.09 -1.86 -0.86 0.01 0.29
H25 -0.25 0.07 -2.47 0.22 0.88 0.59
H26 -0.45 2.74 -1.15 -0.12 -0.49 -0.50
H27 -1.20 2.36 -2.68 -0.62 0.54 -1.78
H28 -0.21 1.90 0.67 0.79 0.30 0.01
H29 -0.50 1.31 3.08 1.11 0.20 1.13
H30 -2.56 0.24 3.88 -0.12 0.11 -0.06
H31 -4.39 -0.23 2.30 -0.25 -0.06 -0.01
H32 -4.10 0.41 -0.12 -0.58 -0.22 -0.53